**Bonds broken and formed, calculated (isolated molecules, 298.15 K, bond dissociation enthalpies in kJ/mol, ±2 kJ/mol)**

NCC(N)CC1CCC1 + hydrogen peroxide (OO) → NCC(O)CC1CCC1 + hydroxylamine (NO); broken C-N in NCC(N)CC1CCC1 363.3, O-O in hydrogen peroxide (OO) 209.5; formed C-O in NCC(O)CC1CCC1 412.3, N-O in hydroxylamine (NO) 265.9; ΔH 572.8 - 678.2 = -105.4 kJ/mol

NCC(N)C[N+](=O)[O-] + hydrogen chloride (Cl) → NC(Cl)C[N+](=O)[O-] + methylamine (CN); broken C-C in NCC(N)C[N+](=O)[O-] 313.0, Cl-H in hydrogen chloride (Cl) 431.1; formed C-Cl in NC(Cl)C[N+](=O)[O-] 322.2, C-H in methylamine (CN) 387.8; ΔH 744.1 - 710.0 = 34.1 kJ/mol